**Conformers of CC[C@H](O)CC(=O)CC1CCC1, calculated (isolated molecules, atoms numbered as in the SMILES, hydrogens last, ±0.1 kcal/mol)**

conformer	shape	relative energy (kcal/mol)
1	C1-C2-C3-O4 -62°; C2-C3-O4-H19 175°; C2-C3-C5-C6 180°; C3-C5-C6-O7 -6°; C5-C6-C8-C9 -179°; hydrogen bond O4-H···O7 2.07 Å	0.00
2	C1-C2-C3-O4 -61°; C2-C3-O4-H19 176°; C2-C3-C5-C6 -179°; C3-C5-C6-O7 -10°; C5-C6-C8-C9 -83°; hydrogen bond O4-H···O7 2.06 Å	0.38
3	C1-C2-C3-O4 -173°; C2-C3-O4-H19 175°; C2-C3-C5-C6 -180°; C3-C5-C6-O7 -7°; C5-C6-C8-C9 -177°; hydrogen bond O4-H···O7 2.07 Å	1.37
4	C1-C2-C3-O4 -175°; C2-C3-O4-H19 -70°; C2-C3-C5-C6 61°; C3-C5-C6-O7 25°; C5-C6-C8-C9 180°; hydrogen bond O4-H···O7 2.06 Å	1.51
5	C1-C2-C3-O4 -172°; C2-C3-O4-H19 177°; C2-C3-C5-C6 -179°; C3-C5-C6-O7 -10°; C5-C6-C8-C9 -84°; hydrogen bond O4-H···O7 2.06 Å	1.53